## Effects of one substituent, calculated (gas phase, 298.15 K, ±0.02 eV)

### Bond dissociation enthalpy

| substituent | molecule | product | bond dissociation enthalpy (eV) |
| --- | --- | --- | --- |
| methylthio | CSN1CCC(NC(C)=O)C1 | CSN1CC[C](NC(C)=O)C1 + [H] | 4.070 |
| vinyl | C=CN1CCC(NC(C)=O)C1 | C=CN1CC[C](NC(C)=O)C1 + [H] | 4.078 |
| chloro | CC(=O)NC1CCN(Cl)C1 | CC(=O)N[C]1CCN(Cl)C1 + [H] | 4.080 |
| phenyl | CC(=O)NC1CCN(c2ccccc2)C1 | CC(=O)N[C]1CCN(c2ccccc2)C1 + [H] | 4.081 |
| cyclopropyl | CC(=O)NC1CCN(C2CC2)C1 | CC(=O)N[C]1CCN(C2CC2)C1 + [H] | 4.089 |
| formyl | CC(=O)NC1CCN(C=O)C1 | CC(=O)N[C]1CCN(C=O)C1 + [H] | 4.098 |
| methoxycarbonyl | COC(=O)N1CCC(NC(C)=O)C1 | COC(=O)N1CC[C](NC(C)=O)C1 + [H] | 4.100 |
| fluoro | CC(=O)NC1CCN(F)C1 | CC(=O)N[C]1CCN(F)C1 + [H] | 4.103 |
| hydroxymethyl | CC(=O)NC1CCN(CO)C1 | CC(=O)N[C]1CCN(CO)C1 + [H] | 4.112 |
| amino | CC(=O)NC1CCN(N)C1 | CC(=O)N[C]1CCN(N)C1 + [H] | 4.113 |
| methyl | CC(=O)NC1CCN(C)C1 | CC(=O)N[C]1CCN(C)C1 + [H] | 4.120 |
| ethyl | CCN1CCC(NC(C)=O)C1 | CCN1CC[C](NC(C)=O)C1 + [H] | 4.161 |

| substituent | molecule | product | bond dissociation enthalpy (eV) |
| --- | --- | --- | --- |
| methylsulfonyl | CS(=O)(=O)C(CC=O)COc1ccccc1 | CS(=O)(=O)C([CH]Oc1ccccc1)CC=O + [H] | 4.173 |
| fluoromethyl | O=CCC(CF)COc1ccccc1 | O=CCC([CH]Oc1ccccc1)CF + [H] | 4.191 |
| H | O=CCCCOc1ccccc1 | O=CCC[CH]Oc1ccccc1 + [H] | 4.191 |
| chloromethyl | O=CCC(CCl)COc1ccccc1 | O=CCC([CH]Oc1ccccc1)CCl + [H] | 4.193 |
| 2-hydroxyethyl | O=CCC(CCO)COc1ccccc1 | O=CCC([CH]Oc1ccccc1)CCO + [H] | 4.215 |
| acetoxy | CC(=O)OC(CC=O)COc1ccccc1 | CC(=O)OC([CH]Oc1ccccc1)CC=O + [H] | 4.218 |

### Deprotonation enthalpy

| substituent | molecule | product | deprotonation enthalpy (eV) |
| --- | --- | --- | --- |
| nitro | CC(=O)OCCC[N+](=O)[O-] | CC(=O)OCC[CH-][N+](=O)[O-] | 15.216 |
| formyl | CC(=O)OCCCC=O | CC(=O)OCC[CH-]C=O | 15.495 |
| acetyl | CC(=O)CCCOC(C)=O | CC(=O)[CH-]CCOC(C)=O | 15.582 |
| methylsulfonyl | CC(=O)OCCCS(C)(=O)=O | CC(=O)OCC[CH-]S(C)(=O)=O | 15.780 |
| carboxy | CC(=O)OCCCC(=O)O | CC(=O)OCC[CH-]C(=O)O | 15.809 |
| methoxycarbonyl | COC(=O)CCCOC(C)=O | COC(=O)[CH-]CCOC(C)=O | 15.875 |
| cyano | CC(=O)OCCCC#N | CC(=O)OCC[CH-]C#N | 15.989 |
| carbamoyl | CC(=O)OCCCC(N)=O | CC(=O)OCC[CH-]C(N)=O | 16.061 |